Bond strengths (calculated, gas phase, 298.15 K, from a machine-learned potential, ±0.5 kcal/mol)

CSCC(=O)CN(C)C:

{"bond": "C-S", "radicals_formed": "[CH3] + CN(C)CC(=O)C[S]", "bond_dissociation_enthalpy_kcal_per_mol": 72.1}
{"bond": "C-S", "radicals_formed": "C[S] + [CH2]C(=O)CN(C)C", "bond_dissociation_enthalpy_kcal_per_mol": 67.4}
{"bond": "C-C", "radicals_formed": "[CH2]SC + CN(C)C[C]=O", "bond_dissociation_enthalpy_kcal_per_mol": 75.5}
{"bond": "C-C", "radicals_formed": "CSC[C]=O + [CH2]N(C)C", "bond_dissociation_enthalpy_kcal_per_mol": 76.0}
{"bond": "C-N", "radicals_formed": "[CH2]C(=O)CSC + C[N]C", "bond_dissociation_enthalpy_kcal_per_mol": 73.2}
{"bond": "C-N", "radicals_formed": "C[N]CC(=O)CSC + [CH3]", "bond_dissociation_enthalpy_kcal_per_mol": 79.8}
{"bond": "C-H", "radicals_formed": "[CH2]SCC(=O)CN(C)C + [H]", "bond_dissociation_enthalpy_kcal_per_mol": 94.2}
{"bond": "C-H", "radicals_formed": "CS[CH]C(=O)CN(C)C + [H]", "bond_dissociation_enthalpy_kcal_per_mol": 86.1}
{"bond": "C-H", "radicals_formed": "CSCC(=O)[CH]N(C)C + [H]", "bond_dissociation_enthalpy_kcal_per_mol": 78.0}
{"bond": "C-H", "radicals_formed": "[CH2]N(C)CC(=O)CSC + [H]", "bond_dissociation_enthalpy_kcal_per_mol": 93.0}

CCOc1nnc(O)s1:

{"bond": "C-C", "radicals_formed": "[CH3] + [CH2]Oc1nnc(O)s1", "bond_dissociation_enthalpy_kcal_per_mol": 91.4}
{"bond": "C-O", "radicals_formed": "[CH2]C + [O]c1nnc(O)s1", "bond_dissociation_enthalpy_kcal_per_mol": 60.7}
{"bond": "C-O", "radicals_formed": "CC[O] + Oc1nn[c]s1", "bond_dissociation_enthalpy_kcal_per_mol": 105.4}
{"bond": "C-O", "radicals_formed": "CCOc1nn[c]s1 + [OH]", "bond_dissociation_enthalpy_kcal_per_mol": 113.3}
{"bond": "C-H", "radicals_formed": "[CH2]COc1nnc(O)s1 + [H]", "bond_dissociation_enthalpy_kcal_per_mol": 103.1}
{"bond": "C-H", "radicals_formed": "C[CH]Oc1nnc(O)s1 + [H]", "bond_dissociation_enthalpy_kcal_per_mol": 98.6}
{"bond": "O-H", "radicals_formed": "CCOc1nnc([O])s1 + [H]", "bond_dissociation_enthalpy_kcal_per_mol": 79.6}

NC(=O)C[SiH2]Br:

{"bond": "C-N", "radicals_formed": "[NH2] + O=[C]C[SiH2]Br", "bond_dissociation_enthalpy_kcal_per_mol": 99.6}
{"bond": "C-C", "radicals_formed": "N[C]=O + [CH2][SiH2]Br", "bond_dissociation_enthalpy_kcal_per_mol": 86.6}
{"bond": "C-Si", "radicals_formed": "[CH2]C(N)=O + [SiH2]Br", "bond_dissociation_enthalpy_kcal_per_mol": 86.4}
{"bond": "Br-Si", "radicals_formed": "NC(=O)C[SiH2] + [Br]", "bond_dissociation_enthalpy_kcal_per_mol": 97.1}
{"bond": "N-H", "radicals_formed": "[NH]C(=O)C[SiH2]Br + [H]", "bond_dissociation_enthalpy_kcal_per_mol": 112.7}
{"bond": "C-H", "radicals_formed": "NC(=O)[CH][SiH2]Br + [H]", "bond_dissociation_enthalpy_kcal_per_mol": 96.5}
{"bond": "Si-H", "radicals_formed": "NC(=O)C[SiH]Br + [H]", "bond_dissociation_enthalpy_kcal_per_mol": 91.8}

COCC=NCC(=O)O:

{"bond": "C-O", "radicals_formed": "[CH3] + [O]CC=NCC(=O)O", "bond_dissociation_enthalpy_kcal_per_mol": 84.6}
{"bond": "C-O", "radicals_formed": "C[O] + [CH2]C=NCC(=O)O", "bond_dissociation_enthalpy_kcal_per_mol": 72.5}
{"bond": "C-C", "radicals_formed": "[CH2]OC + [CH]=NCC(=O)O", "bond_dissociation_enthalpy_kcal_per_mol": 87.2}
{"bond": "C-N", "radicals_formed": "COCC=[N] + [CH2]C(=O)O", "bond_dissociation_enthalpy_kcal_per_mol": 69.7}
{"bond": "C-C", "radicals_formed": "[CH2]N=CCOC + O=[C]O", "bond_dissociation_enthalpy_kcal_per_mol": 79.5}
{"bond": "C-O", "radicals_formed": "COCC=NC[C]=O + [OH]", "bond_dissociation_enthalpy_kcal_per_mol": 109.5}
{"bond": "C-H", "radicals_formed": "[CH2]OCC=NCC(=O)O + [H]", "bond_dissociation_enthalpy_kcal_per_mol": 98.2}
{"bond": "C-H", "radicals_formed": "CO[CH]C=NCC(=O)O + [H]", "bond_dissociation_enthalpy_kcal_per_mol": 80.8}
{"bond": "C-H", "radicals_formed": "COC[C]=NCC(=O)O + [H]", "bond_dissociation_enthalpy_kcal_per_mol": 98.5}
{"bond": "C-H", "radicals_formed": "COCC=N[CH]C(=O)O + [H]", "bond_dissociation_enthalpy_kcal_per_mol": 83.7}
{"bond": "O-H", "radicals_formed": "COCC=NCC([O])=O + [H]", "bond_dissociation_enthalpy_kcal_per_mol": 110.7}

Nc1cnccc1O:

{"bond": "C-N", "radicals_formed": "[NH2] + Oc1[c]cncc1", "bond_dissociation_enthalpy_kcal_per_mol": 104.8}
{"bond": "C-O", "radicals_formed": "Nc1[c]ccnc1 + [OH]", "bond_dissociation_enthalpy_kcal_per_mol": 113.0}
{"bond": "N-H", "radicals_formed": "[NH]c1cnccc1O + [H]", "bond_dissociation_enthalpy_kcal_per_mol": 84.8}
{"bond": "C-H", "radicals_formed": "Nc1[c]nccc1O + [H]", "bond_dissociation_enthalpy_kcal_per_mol": 106.6}
{"bond": "C-H", "radicals_formed": "Nc1cn[c]cc1O + [H]", "bond_dissociation_enthalpy_kcal_per_mol": 107.7}
{"bond": "C-H", "radicals_formed": "Nc1cnc[c]c1O + [H]", "bond_dissociation_enthalpy_kcal_per_mol": 113.6}
{"bond": "O-H", "radicals_formed": "Nc1cnccc1[O] + [H]", "bond_dissociation_enthalpy_kcal_per_mol": 81.6}

CC(=O)OCC(O)CS:

{"bond": "C-C", "radicals_formed": "[CH3] + O=[C]OCC(O)CS", "bond_dissociation_enthalpy_kcal_per_mol": 95.2}
{"bond": "C-O", "radicals_formed": "C[C]=O + [O]CC(O)CS", "bond_dissociation_enthalpy_kcal_per_mol": 100.6}
{"bond": "C-O", "radicals_formed": "CC([O])=O + [CH2]C(O)CS", "bond_dissociation_enthalpy_kcal_per_mol": 90.3}
{"bond": "C-C", "radicals_formed": "[CH2]OC(C)=O + O[CH]CS", "bond_dissociation_enthalpy_kcal_per_mol": 86.4}
{"bond": "C-O", "radicals_formed": "CC(=O)OC[CH]CS + [OH]", "bond_dissociation_enthalpy_kcal_per_mol": 97.4}
{"bond": "C-C", "radicals_formed": "CC(=O)OC[CH]O + [CH2]S", "bond_dissociation_enthalpy_kcal_per_mol": 78.3}
{"bond": "C-S", "radicals_formed": "[CH2]C(O)COC(C)=O + [SH]", "bond_dissociation_enthalpy_kcal_per_mol": 77.2}
{"bond": "C-H", "radicals_formed": "[CH2]C(=O)OCC(O)CS + [H]", "bond_dissociation_enthalpy_kcal_per_mol": 99.3}
{"bond": "C-H", "radicals_formed": "CC(=O)O[CH]C(O)CS + [H]", "bond_dissociation_enthalpy_kcal_per_mol": 100.7}
{"bond": "C-H", "radicals_formed": "CC(=O)OC[C](O)CS + [H]", "bond_dissociation_enthalpy_kcal_per_mol": 91.4}
{"bond": "O-H", "radicals_formed": "CC(=O)OCC([O])CS + [H]", "bond_dissociation_enthalpy_kcal_per_mol": 109.0}
{"bond": "C-H", "radicals_formed": "CC(=O)OCC(O)[CH]S + [H]", "bond_dissociation_enthalpy_kcal_per_mol": 94.6}
{"bond": "S-H", "radicals_formed": "CC(=O)OCC(O)C[S] + [H]", "bond_dissociation_enthalpy_kcal_per_mol": 88.0}